Proton affinities, computed (isolated molecules, 298.15 K, from a machine-learned potential, ±2 kJ/mol):

CN(C)C1(N)CC1:

ion formed	atom	proton affinity (kJ/mol)
C[NH+](C)C1(N)CC1	N	964.5
CN(C)C1([NH3+])CC1	N	916.1

CN(C)C1(N=Cc2c[nH]cn2)CCC1Cl:

ion formed	atom	proton affinity (kJ/mol)
CN(C)C1([NH+]=Cc2c[nH]cn2)CCC1Cl	N	1004.7
C[NH+](C)C1(N=Cc2c[nH]cn2)CCC1Cl	N	995.2
CN(C)C1(N=Cc2c[nH]c[nH+]2)CCC1Cl	N	970.8